Computed conformers of C=C(C)CC(=O)C[C@@H](O)C(F)(F)F (isolated molecules, atoms numbered as in the SMILES, hydrogens last, ±0.1 kcal/mol)

conformer  shape                                                                                                                      energy above the lowest (kcal/mol)
1          C1-C2-C4-C5 106°; C2-C4-C5-O6 89°; C4-C5-C7-C8 168°; C5-C7-C8-O9 63°; C7-C8-O9-H24 -63°; hydrogen bond O9-H···O6 2.06 Å    0.00
2          C1-C2-C4-C5 110°; C2-C4-C5-O6 98°; C4-C5-C7-C8 171°; C5-C7-C8-O9 63°; C7-C8-O9-H24 -64°; hydrogen bond O9-H···O6 2.08 Å    0.03
3          C1-C2-C4-C5 114°; C2-C4-C5-O6 119°; C4-C5-C7-C8 -132°; C5-C7-C8-O9 -55°; C7-C8-O9-H24 35°; hydrogen bond O9-H···O6 1.91 Å  0.67
4          C1-C2-C4-C5 112°; C2-C4-C5-O6 -4°; C4-C5-C7-C8 174°; C5-C7-C8-O9 64°; C7-C8-O9-H24 -66°; hydrogen bond O9-H···O6 2.09 Å    0.71